## Computed tautomers (gas phase, 298.15 K, machine-learned potential, ±0.03 eV)

tautomer A: tautomer B | ΔH (A to B) (eV) | ΔG (A to B) (eV)
C=C(O)C1(Cl)NCC2CCCCCCC2O1: CC(=O)C1(Cl)NCC2CCCCCCC2O1 | -0.646 | -0.638
C=C(O)C1(N)CC(C)N1C(=O)O: CC(=O)C1(N)CC(C)N1C(=O)O | -0.451 | -0.471